Computed geometry (isolated molecules, Å, at the energy minimum)

OB(O)c1cccc(OC(F)(F)F)c1, C7H6BF3O3

Rotational constants (GHz): 1.183, 0.415, 0.325

20
OB(O)c1cccc(OC(F)(F)F)c1
F -3.474 -2.714 0.680
H -0.651 -0.694 -1.181
C 0.833 0.625 -0.380
H 2.194 1.871 0.741
F -3.042 -1.080 -0.650
H 1.258 0.587 -3.697
C -0.257 0.009 2.125
F -1.725 -2.775 -0.569
C 1.355 1.187 0.785
O -1.843 -1.419 1.198
C -0.250 -0.259 -0.280
B 1.414 0.941 -1.801
C -2.502 -1.981 0.169
H 1.226 1.323 2.928
O 2.464 1.783 -2.029
O 0.836 0.336 -2.873
H -0.699 -0.246 3.077
H 2.826 2.179 -1.237
C 0.815 0.882 2.030
C -0.778 -0.553 0.966

O=C(Nc1ncsn1)c1ncc(CNc2ccccc2)[nH]1, C13H12N6OS

Rotational constants (GHz): 0.632, 0.108, 0.101

33
O=C(Nc1ncsn1)c1ncc(CNc2ccccc2)[nH]1
H 0.297 -0.463 3.453
N -0.508 -1.888 -5.007
C -1.368 -2.301 -4.108
H -1.705 -2.131 2.140
C -0.044 1.941 2.102
N -2.521 -2.939 -4.493
H 2.441 4.894 2.223
C -0.146 -1.542 -2.105
H 0.008 5.337 2.004
O 0.830 -1.045 -2.623
C 0.168 -1.181 1.460
C 1.323 1.691 2.225
C 0.975 -0.716 2.631
C -1.041 -1.828 1.349
C 0.374 4.324 2.066
N -1.336 -2.066 0.030
C 2.210 2.773 2.265
C 1.739 4.073 2.188
S -1.123 -2.299 -6.478
H 3.273 2.584 2.355
H 2.737 0.351 2.726
C -0.506 3.253 2.023
N 0.612 -1.025 0.180
H 1.616 -1.528 2.974
H -0.750 1.124 2.052
C -2.513 -3.006 -5.797
N 1.842 0.389 2.267
H -3.303 -3.462 -6.373
H -1.569 3.429 1.927
H -1.935 -2.500 -2.158
N -1.199 -2.139 -2.749
C -0.320 -1.563 -0.639
H 1.445 -0.539 -0.110

C#Cc1cccc2ccc(C(C)C)cc12, C15H14

Rotational constants (GHz): 1.009, 0.424, 0.319

29
C#Cc1cccc2ccc(C(C)C)cc12
C -0.582 0.430 -3.265
H 0.438 -3.261 1.858
C 0.629 2.173 -1.433
C -0.126 1.656 -3.677
H -0.229 1.958 -4.710
H -1.126 -2.575 0.167
C -0.910 -1.233 -1.462
C -1.350 -1.424 2.889
C 0.899 -2.401 2.346
C -0.154 -0.741 0.790
H 0.840 3.497 -3.083
C 0.004 -1.169 2.229
H -1.220 -1.674 3.942
H 1.868 -2.230 1.879
C 1.251 3.079 -0.517
H 0.490 -0.344 2.756
C -0.449 0.028 -1.915
H -1.994 -0.549 2.819
H -1.050 -0.247 -3.968
C 0.294 0.487 0.367
C 1.778 3.844 0.254
H -1.379 -1.901 -2.173
H 2.240 4.524 0.925
H 0.762 1.163 1.071
C 0.482 2.531 -2.758
H -1.863 -2.259 2.410
C 0.163 0.901 -0.981
C -0.767 -1.605 -0.153
H 1.060 -2.659 3.393

CC(=O)[C@]1(Cl)O[C@H](OC(F)(F)F)C[C@H]1NO, C7H9ClF3NO4

Rotational constants (GHz): 0.784, 0.297, 0.276

25
CC(=O)[C@]1(Cl)O[C@H](OC(F)(F)F)C[C@H]1NO
O 0.414 -0.240 -0.944
C 0.399 0.373 1.330
F -1.021 -2.367 -2.092
C 0.773 -1.387 -0.193
H 1.102 -1.608 1.937
N 0.899 1.207 2.387
C 1.248 -0.881 1.146
O -0.390 -2.178 0.041
H 2.301 -0.609 1.087
O -1.245 2.569 0.274
C -1.301 1.664 -1.938
Cl 1.843 1.908 -0.463
H -2.009 2.461 -2.136
H -0.470 1.697 -2.640
F -1.842 -3.650 -0.570
H 1.704 1.733 2.058
H -1.779 0.692 -2.057
O -0.069 2.157 2.808
C -0.756 -3.009 -0.955
C -0.793 1.792 -0.538
C 0.374 0.890 -0.133
H -0.625 0.098 1.590
H -0.440 2.556 2.004
F 0.193 -3.908 -1.231
H 1.490 -1.960 -0.773

CC(=O)[C@]1(Cl)O[C@H](OC(F)(F)F)C[C@@H]1NO, C7H9ClF3NO4

Rotational constants (GHz): 0.793, 0.322, 0.311

25
CC(=O)[C@]1(Cl)O[C@H](OC(F)(F)F)C[C@@H]1NO
O 1.704 -2.579 0.432
N 0.856 -0.996 -1.858
H -1.038 -1.851 1.556
C -2.545 1.718 -0.060
Cl 2.570 0.299 1.533
H -0.253 2.433 0.451
C -0.057 -2.068 1.976
O -0.437 -1.371 -1.358
C 0.984 -1.758 0.950
C 0.898 1.376 -1.104
H 1.670 2.105 -0.867
H -1.048 -0.911 -1.940
F -2.530 3.052 0.035
C 1.155 -0.290 0.549
O 0.038 0.464 0.886
F -2.660 1.245 1.178
F -3.612 1.363 -0.751
O -1.461 1.245 -0.704
H 0.016 -3.114 2.252
H 1.376 -1.861 -1.766
H 0.072 -1.426 2.847
H 0.526 1.559 -2.107
H 2.525 -0.075 -1.126
C 1.455 -0.037 -0.941
C -0.205 1.477 -0.065

CC(=O)[C@]1(Cl)O[C@@H](OC(F)(F)F)C[C@@H]1NO, C7H9ClF3NO4

Rotational constants (GHz): 0.780, 0.316, 0.290

25
CC(=O)[C@]1(Cl)O[C@@H](OC(F)(F)F)C[C@@H]1NO
H 2.539 0.307 -0.213
H -2.890 0.197 0.431
C 1.090 -0.295 1.274
C -0.060 0.651 0.875
F -0.749 0.748 -3.213
H 2.253 -1.443 -0.157
C -1.308 0.639 1.760
O -0.399 0.347 -0.430
H 1.722 0.174 2.023
C 0.689 -0.257 -1.100
F 1.086 1.455 -4.093
Cl 0.547 2.369 0.987
C 0.563 0.540 -3.300
H 0.140 -1.357 2.674
N 0.683 -1.567 1.842
H 0.319 -1.169 -1.559
H -2.478 1.900 0.496
O -1.196 0.349 2.928
C 1.788 -0.466 -0.070
O -0.281 -2.156 0.944
F 0.725 -0.658 -3.876
H -3.360 1.150 1.864
H -0.007 -3.075 0.919
C -2.601 1.004 1.103
O 1.186 0.613 -2.109